**Computed geometry (gas phase, Å, at the energy minimum)**

CO/C=C\[C@H](C=O)[C@H]1CO1, C7H10O3:

20
C7H10O3
H 1.359 1.968 1.979
O 0.169 0.517 2.941
H -2.135 -0.665 -2.944
H -0.691 -0.385 -3.940
C 0.762 0.446 0.518
O -0.315 -0.504 -1.960
H -1.329 -1.966 -0.888
H -0.464 -1.249 1.270
C -0.740 1.462 2.366
H -0.918 2.344 2.967
C -1.083 -0.917 -3.080
C 0.579 1.243 1.782
C 2.187 -0.075 0.402
H 2.353 -0.755 -0.452
H 0.630 1.110 -0.345
C -0.662 -1.116 -0.797
C -0.193 -0.701 0.380
H -1.607 1.023 1.888
O 3.082 0.212 1.156
H -0.984 -1.992 -3.241

Rotational constants (GHz): 2.057, 0.787, 0.625

CO/C=C/[C@H](C=O)CC#N, C7H9NO2:

19
C7H9NO2
C -1.305 0.431 -1.705
C -1.072 -0.486 -0.501
C 0.202 -0.181 0.232
N -1.621 2.908 -0.924
C 2.519 0.416 1.673
C -1.040 -1.931 -0.952
C -1.478 1.819 -1.283
H -1.906 -0.393 0.201
H -2.185 0.113 -2.261
H 2.715 -0.591 1.301
H -0.945 -2.665 -0.134
H -0.459 0.369 -2.389
C 0.195 0.179 1.520
O 1.248 0.479 2.298
H -0.730 0.270 2.074
H 1.123 -0.257 -0.331
H 2.577 1.127 0.848
O -1.082 -2.282 -2.105
H 3.244 0.675 2.436

Rotational constants (GHz): 1.463, 0.878, 0.602

CO/C=C/[C@H](C=O)COC, C7H12O3:

22
C7H12O3
H 1.476 -2.441 -2.479
C 0.489 -1.079 1.976
H 0.389 2.877 -1.278
O 0.789 -2.239 2.106
H 0.912 -0.305 2.642
H 0.480 -3.517 -1.473
H -0.295 -2.414 -2.635
H -0.820 -2.553 0.208
H 1.385 3.116 0.176
C -0.867 1.884 0.825
H -1.519 -1.271 -0.815
C 0.469 3.418 -0.334
H -1.750 1.793 1.445
H 0.736 0.903 -0.149
C -0.504 -0.559 0.947
C -0.137 0.819 0.481
H -1.460 -0.503 1.483
C -0.660 -1.547 -0.194
H 0.486 4.486 -0.520
C 0.540 -2.528 -1.935
O 0.525 -1.514 -0.958
O -0.662 3.174 0.482

Rotational constants (GHz): 1.862, 0.691, 0.563

CO/C=C\[C@H](C=O)OC(C)=O, C7H10O4:

21
C7H10O4
C 0.915 2.432 -2.867
C -0.027 -1.394 -1.341
C -1.453 -1.125 3.403
H -1.206 -0.231 3.977
O 0.782 0.872 -1.119
H 1.647 1.870 -3.445
H 1.969 -0.548 0.684
C 0.893 -0.541 0.769
H -2.530 -1.249 3.370
C 0.098 -0.174 -0.442
O -1.017 -0.997 2.057
H -0.909 0.138 -0.161
C 0.067 1.463 -2.105
O -1.091 1.219 -2.314
C 0.328 -0.920 1.916
H -0.610 -2.217 -0.893
H 1.454 3.082 -2.184
H 0.917 -1.202 2.780
H 0.287 3.011 -3.535
O 0.486 -1.489 -2.424
H -1.001 -1.999 3.874

Rotational constants (GHz): 2.057, 0.552, 0.513

CO/C=C/[C@H](C=O)P(C)C, C7H13O2P:

23
C7H13O2P
H -0.659 -1.763 -1.147
H 0.338 1.938 -0.308
O 2.451 -1.162 -1.420
H 0.825 0.812 2.688
C 0.812 -0.191 3.119
C -0.474 -1.093 1.382
C 0.360 -0.693 0.417
C -2.152 0.759 -1.077
H -2.589 1.696 -1.421
H 0.768 -0.127 4.200
C 0.418 1.832 -1.390
H 1.715 -0.723 2.814
C 0.091 -0.975 -1.020
H 1.271 -0.160 0.642
H -1.962 0.824 -0.005
O -0.347 -0.896 2.715
C 1.320 -1.389 -1.780
H 1.126 -1.883 -2.748
H 0.092 2.757 -1.863
H -2.871 -0.037 -1.272
H 1.460 1.663 -1.659
H -1.377 -1.649 1.165
P -0.617 0.459 -2.030

Rotational constants (GHz): 1.351, 0.759, 0.600